Isomers, calculated (isolated molecules, 298.15 K, ±0.9 kJ/mol):

**C8H16N2O2Si**

isomer: relative enthalpy (kJ/mol)
- C[Si](C)(C)[C@@H]1C(=O)NC(=O)[C@@H]1CN: 10.3
- C[Si](C)(C)[C@@H]1C(=O)NC(=O)[C@H]1CN: 0.0

**C8H18O3S**

- CO[C@@](O)(C[S@](C)=O)C(C)(C)C: 3.9
- CO[C@@](O)(C[S@@](C)=O)C(C)(C)C: 0.0